Cube of single atoms of O and P, P8O10, calculated:

Start (Å):
P 1.69 -0.04 -0.01
O 3.37 0.04 -0.02
O 3.66 1.46 0.00
O 3.61 3.16 0.03
O 2.29 3.47 -0.03
P 0.54 3.56 -0.06
P -0.07 2.31 0.01
P 0.08 0.00 2.58
P 2.45 -0.00 3.54
O 3.60 0.56 3.59
O 3.54 2.25 3.65
O 3.15 3.52 3.55
O 1.39 3.52 3.50
O -0.03 3.21 3.56
P 0.08 1.61 3.51
P 3.59 0.00 1.75
P 3.52 3.45 1.69
O 0.05 3.51 1.78

Relaxed: P8O10
Energy released: 4622 kJ/mol, ±2%

Relaxed positions (Å):
P (1.10, -0.06, 0.87); O (2.57, 0.71, 1.02); O (4.71, 1.48, 1.88); O (3.81, 3.50, 0.71); O (1.74, 5.00, 0.95); P (2.66, 4.46, -0.04); P (0.03, 1.74, -0.09); P (0.33, 0.01, 2.91); P (2.09, -0.59, 4.07); O (3.42, -0.18, 3.22); O (2.74, 2.63, 2.93); O (3.42, 4.00, 3.29); O (-0.03, 2.85, 1.85); O (-1.33, 2.36, 2.49); P (0.07, 2.16, 3.37); P (3.91, 0.07, 1.67); P (4.12, 2.99, 2.18); O (1.17, 2.47, -0.69)

Heated to 2200 K, 1.5 ps at each temperature: P4O8 and P4O2

Heart of single atoms of H, O and Si, Si9H6O5:

Start (Å):
H (-0.02, 1.54, -0.01); Si (0.62, 2.84, -0.05); Si (1.95, 3.63, -0.02); Si (3.47, 3.54, -0.05); O (4.65, 2.59, 0.02); O (4.96, 1.21, -0.02); Si (4.54, -0.31, 0.02); H (3.60, -1.39, -0.10); H (2.49, -2.44, -0.00); H (1.30, -3.49, 0.00); Si (0.33, -4.63, 0.02); O (-1.28, -3.47, 0.05); H (-2.47, -2.46, 0.04); O (-3.64, -1.38, -0.05); Si (-4.39, -0.21, 0.03); Si (-5.05, 1.16, -0.06); Si (-4.59, 2.54, -0.01); H (-3.46, 3.67, 0.13); Si (-2.06, 3.61, 0.01); O (-0.68, 2.79, 0.01)

Relaxed: Si8H2O4, SiH2O and H2
Energy released: 64.4 eV, ±2%

Relaxed positions (Å):
H 0.46 0.10 -0.37
Si 0.38 1.55 -0.62
Si 1.54 3.41 -0.69
Si 3.00 1.86 -0.07
O 4.55 2.07 0.45
O 3.19 0.21 0.09
Si 4.79 0.40 0.62
H 2.24 -2.24 0.04
H 2.14 -2.97 0.02
H 0.29 -1.29 1.77
Si -0.13 -2.77 2.00
O -1.48 -2.83 1.11
H -1.80 -2.05 0.62
O -2.34 -0.68 -0.23
Si -2.66 0.72 -0.72
Si -4.26 2.01 -1.62
Si -3.74 2.87 0.43
H -2.40 3.91 -0.20
Si -2.21 3.30 -1.71
O -1.29 1.75 -0.94

Heated to 2200 K, 1.5 ps at each temperature: Si6H4O2, Si2O2, H2 and SiO (silicon monoxide)

Snake of single atoms of C, H, N and O, C4H3NO4:

Start (Å):
C -0.04 -0.11 0.07
O 0.67 0.94 0.01
H 1.55 1.65 -0.01
O 2.46 0.95 -0.02
C 3.17 -0.20 0.04
O 3.82 -1.22 -0.01
H 4.78 -1.54 -0.05
N 5.61 -0.72 0.07
C 6.31 0.39 -0.09
H 7.03 1.30 -0.03
O 8.02 1.44 0.09
C 8.67 0.57 0.00

Relaxed: 2 CHO, CO2 (carbon dioxide) and CHN
Energy released: 306 kcal/mol, ±2%

Heated to 2200 K, 1.5 ps at each temperature: CO2, CHN, 2 CO and 2 H

Snake of single atoms of Cl, Cl12:

Start (Å):
Cl (0.10, 0.01, -0.04); Cl (1.20, 1.88, -0.04); Cl (2.89, 3.04, 0.06); Cl (4.60, 1.53, -0.04); Cl (5.91, -0.42, 0.03); Cl (7.23, -2.21, -0.10); Cl (9.06, -2.95, -0.04); Cl (10.47, -1.29, 0.01); Cl (11.71, 0.64, 0.03); Cl (12.96, 2.45, -0.00); Cl (15.10, 2.68, 0.05); Cl (16.38, 0.90, -0.00)

Relaxed: 5 Cl2 (chlorine) and 2 Cl
Energy released: 110 kcal/mol, ±2%